Conformers (computed, isolated molecules, atoms numbered as in the SMILES, hydrogens last, from a machine-learned potential, ±0.1 kcal/mol)

CSc1cccc(C(=O)O[C@@H](F)[C@H](C(N)=O)[C@H](C)OCN)c1N

conformer: shape | energy above the lowest (kcal/mol)
- 1: C1-S2-C3-C4 -106°; C6-C7-C8-O9 -173°; C7-C8-O10-C11 179°; C8-O10-C11-F12 101°; O10-C11-C13-C14 -172°; hydrogen bond N15-H···O19 2.07 Å; hydrogen bond N23-H···O9 1.93 Å | 0.00
- 2: C1-S2-C3-C4 104°; C6-C7-C8-O9 175°; C7-C8-O10-C11 -178°; C8-O10-C11-F12 82°; O10-C11-C13-C14 -73°; hydrogen bond N23-H···O9 1.94 Å | 2.26
- 3: C1-S2-C3-C4 104°; C6-C7-C8-O9 -178°; C7-C8-O10-C11 -179°; C8-O10-C11-F12 157°; O10-C11-C13-C14 -73°; hydrogen bond N23-H···O9 1.94 Å | 2.48
- 4: C1-S2-C3-C4 -108°; C6-C7-C8-O9 -20°; C7-C8-O10-C11 180°; C8-O10-C11-F12 139°; O10-C11-C13-C14 -59°; hydrogen bond N15-H···O19 1.97 Å; hydrogen bond N23-H···O16 2.07 Å | 3.92
- 5: C1-S2-C3-C4 106°; C6-C7-C8-O9 3°; C7-C8-O10-C11 -176°; C8-O10-C11-F12 100°; O10-C11-C13-C14 -167°; hydrogen bond N15-H···O19 2.05 Å | 4.80

CSc1cccc([C@@](C)([C@H]2CCCOC2)S(C)(=O)=O)c1

- 1: C1-S2-C3-C4 -179°; C6-C7-C8-C9 0°; C7-C8-C10-C11 177°; C7-C8-S16-C17 43°; C8 on C10 equatorial | 0.00
- 2: C1-S2-C3-C4 177°; C6-C7-C8-C9 -12°; C7-C8-C10-C11 -51°; C7-C8-S16-C17 62°; C8 on C10 equatorial | 2.99
- 3: C1-S2-C3-C4 0°; C6-C7-C8-C9 172°; C7-C8-C10-C11 -48°; C7-C8-S16-C17 62°; C8 on C10 equatorial | 4.05
- 4: C1-S2-C3-C4 -180°; C6-C7-C8-C9 -1°; C7-C8-C10-C11 173°; C7-C8-S16-C17 45° | 4.13
- 5: C1-S2-C3-C4 2°; C6-C7-C8-C9 -160°; C7-C8-C10-C11 175°; C7-C8-S16-C17 -70°; C8 on C10 equatorial | 4.38

CSc1cccc(C(N)=O)c1C(=O)NC(=O)Nc1cc[nH]n1

- 1: C1-S2-C3-C4 99°; C6-C7-C8-N9 -35°; C7-C8-N9-H29 -172°; C7-C11-C12-O13 -82°; C11-C12-N14-C15 -179°; hydrogen bond N17-H···O13 1.89 Å | 0.00
- 2: C1-S2-C3-C4 83°; C6-C7-C8-N9 37°; C7-C8-N9-H29 23°; C7-C11-C12-O13 77°; C11-C12-N14-C15 -177°; hydrogen bond N17-H···O13 1.89 Å | 0.90
- 3: C1-S2-C3-C4 69°; C6-C7-C8-N9 47°; C7-C8-N9-H29 19°; C7-C11-C12-O13 74°; C11-C12-N14-C15 4°; hydrogen bond N17-H···O10 1.91 Å | 1.76
- 4: C1-S2-C3-C4 98°; C6-C7-C8-N9 -148°; C7-C8-N9-H29 10°; C7-C11-C12-O13 -91°; C11-C12-N14-C15 179°; hydrogen bond N9-H···O13 2.19 Å; hydrogen bond N17-H···O13 1.85 Å | 3.88

CSc1cccc(/C=C/N2CCc3[nH]ncc3C2)c1

- 1: C1-S2-C3-C4 1°; C6-C7-C8-C9 158°; C8-C9-N10-C11 147° | 0.00
- 2: C1-S2-C3-C4 -1°; C6-C7-C8-C9 -19°; C8-C9-N10-C11 148° | 0.04
- 3: C1-S2-C3-C4 -179°; C6-C7-C8-C9 23°; C8-C9-N10-C11 -147° | 0.10
- 4: C1-S2-C3-C4 65°; C6-C7-C8-C9 161°; C8-C9-N10-C11 147° | 0.77
- 5: C1-S2-C3-C4 122°; C6-C7-C8-C9 155°; C8-C9-N10-C11 147° | 0.97